# Br2 on small clusters, the lowest of 8 relaxations from just above the surface (machine-learned potential, ±0.6 kcal/mol), calculated

| on | energy gained (kcal/mol) | outcome |
| --- | --- | --- |
| block of (CaO)36 | 27.5 | stays whole |
| block of (LiF)36 | 4.3 | stays whole |
| a flake of graphene (C54H18) | 5.9 | stays whole |
| block of (NaCl)36 | 5.9 | stays whole |
| block of (MgO)36 | 11.2 | stays whole |